# Computed enthalpies of isomers of C9H19NOSi (isolated molecules, 298.15 K, ±0.2 kcal/mol)

isomer: relative enthalpy (kcal/mol)
C[Si](C)(C)[C@H]1NCC[C@@H]2CO[C@H]21: 15.7
C[Si](C)(C)[C@H]1NCC[C@H]2CO[C@@H]21: 12.4
C[Si](C)(C)[C@H]1NCC[C@@H]2CO[C@@H]21: 3.2
C[Si](C)(C)[C@H]1NCC[C@H]2CO[C@H]21: 0.0